**Conformers (computed, isolated molecules, atoms numbered as in the SMILES, hydrogens last, ±0.1 kcal/mol)**

C[Si](C)(C)CSC(=O)CC(=O)O:

conformer: shape | energy above the lowest (kcal/mol)
1: C1-Si2-C5-S6 -58°; Si2-C5-S6-C7 93°; C5-S6-C7-O8 1°; S6-C7-C9-C10 140°; C7-C9-C10-O11 -149°; hydrogen bond O12-H···O8 1.80 Å | 0.00
2: C1-Si2-C5-S6 178°; Si2-C5-S6-C7 91°; C5-S6-C7-O8 4°; S6-C7-C9-C10 96°; C7-C9-C10-O11 -9° | 0.39
3: C1-Si2-C5-S6 -180°; Si2-C5-S6-C7 -179°; C5-S6-C7-O8 0°; S6-C7-C9-C10 179°; C7-C9-C10-O11 -179°; hydrogen bond O12-H···O8 1.73 Å | 1.00
4: C1-Si2-C5-S6 -57°; Si2-C5-S6-C7 95°; C5-S6-C7-O8 -1°; S6-C7-C9-C10 -98°; C7-C9-C10-O11 5° | 1.39

CS[C@@H](O)/C=C/C(=O)[S@](C)=O:

1: C1-S2-C3-O4 -63°; S2-C3-O4-H16 -49°; S2-C3-C5-C6 -112°; C5-C6-C7-O8 3°; C6-C7-S9-C10 125° | 0.00
2: C1-S2-C3-O4 -65°; S2-C3-O4-H16 -47°; S2-C3-C5-C6 -114°; C5-C6-C7-O8 -175°; C6-C7-S9-C10 123° | 0.34
3: C1-S2-C3-O4 65°; S2-C3-O4-H16 51°; S2-C3-C5-C6 -120°; C5-C6-C7-O8 3°; C6-C7-S9-C10 121° | 0.83
4: C1-S2-C3-O4 -63°; S2-C3-O4-H16 -50°; S2-C3-C5-C6 102°; C5-C6-C7-O8 3°; C6-C7-S9-C10 119° | 1.79
5: C1-S2-C3-O4 64°; S2-C3-O4-H16 48°; S2-C3-C5-C6 114°; C5-C6-C7-O8 -1°; C6-C7-S9-C10 119° | 2.27

CS[C@@H](O)/C=C\C(=O)[S@@](C)=O:

1: C1-S2-C3-O4 -66°; S2-C3-O4-H16 81°; S2-C3-C5-C6 -100°; C5-C6-C7-O8 4°; C6-C7-S9-C10 -117°; hydrogen bond O4-H···O8 1.76 Å | 0.00
2: C1-S2-C3-O4 64°; S2-C3-O4-H16 66°; S2-C3-C5-C6 -89°; C5-C6-C7-O8 -3°; C6-C7-S9-C10 -115°; hydrogen bond O4-H···O8 1.80 Å | 0.04
3: C1-S2-C3-O4 -62°; S2-C3-O4-H16 -52°; S2-C3-C5-C6 84°; C5-C6-C7-O8 -2°; C6-C7-S9-C10 -118° | 1.05
4: C1-S2-C3-O4 70°; S2-C3-O4-H16 43°; S2-C3-C5-C6 88°; C5-C6-C7-O8 -3°; C6-C7-S9-C10 -117° | 1.54